Calculated tautomeric equilibria (isolated molecules, 298.15 K, ±0.016 eV)

tautomer A: tautomer B; ΔH (A to B) (eV); ΔG (A to B) (eV)
S=C1C=NC(c2ccccc2)=NC1: Sc1cnc(-c2ccccc2)nc1; -1.163; -1.197
S=c1ncc(S)c[nH]1: Sc1cnc(S)nc1; -0.316; -0.336
S=C1C=NC(=S)NC1: Sc1cnc(S)nc1; -1.038; -1.053
S=C1C=NC(S)=NC1: Sc1cnc(S)nc1; -1.136; -1.156